## Computed vibrations of O=C(c1ccccc1)N(CCO)c1nccnn1, C12H12N4O2 (gas phase, harmonic)

Vibrational wavenumbers, cm⁻¹: 33, 44, 56, 71, 79, 113, 131, 156, 203, 227, 273, 323, 346, 388, 397, 411, 432, 445, 494, 536, 577, 590, 624, 642, 676, 708, 733, 761, 804, 820, 856, 867, 877, 913, 940, 952, 997, 1000, 1011, 1016, 1028, 1044, 1057, 1088, 1103, 1121, 1127, 1133, 1174, 1174, 1196, 1199, 1264, 1292, 1322, 1338, 1356, 1369, 1380, 1406, 1436, 1465, 1478, 1482, 1499, 1527, 1531, 1578, 1595, 1630, 1651, 1743, 3013, 3079, 3090, 3144, 3170, 3182, 3185, 3196, 3205, 3211, 3217, 3722
Zero-point energy: 146.8 kcal/mol
Entropy at 298.15 K (vibrations below 60 cm^-1 counted as 60): 522.3 J/(mol K)
Rotational constants (GHz): 0.574, 0.388, 0.294